Computed conformers (gas phase, atoms numbered as in the SMILES, hydrogens last, ±0.1 kcal/mol):

CCc1cc(N(C)[C@H]2C[C@H]3CCOC[C@H]3C2)ccc1C

| conformer | shape | ΔE (kcal/mol) |
| --- | --- | --- |
| 1 | C1-C2-C3-C4 -91°; C4-C5-N6-C7 171°; C5-N6-C8-C9 142° | 0.00 |
| 2 | C1-C2-C3-C4 90°; C4-C5-N6-C7 -5°; C5-N6-C8-C9 168° | 0.33 |
| 3 | C1-C2-C3-C4 91°; C4-C5-N6-C7 -170°; C5-N6-C8-C9 103° | 0.54 |
| 4 | C1-C2-C3-C4 89°; C4-C5-N6-C7 107°; C5-N6-C8-C9 -175° | 0.56 |
| 5 | C1-C2-C3-C4 -91°; C4-C5-N6-C7 7°; C5-N6-C8-C9 93° | 0.64 |

CCc1cc(N(C)c2ccc(O)nc2)ccc1SC

| conformer | shape | ΔE (kcal/mol) |
| --- | --- | --- |
| 1 | C1-C2-C3-C4 92°; C4-C5-N6-C7 179°; C5-N6-C8-C9 -49°; C10-C11-O12-H31 180°; C16-C17-S18-C19 95° | 0.00 |
| 2 | C1-C2-C3-C4 93°; C4-C5-N6-C7 -3°; C5-N6-C8-C9 49°; C10-C11-O12-H31 180°; C16-C17-S18-C19 92° | 0.18 |
| 3 | C1-C2-C3-C4 91°; C4-C5-N6-C7 178°; C5-N6-C8-C9 137°; C10-C11-O12-H31 -180°; C16-C17-S18-C19 96° | 0.28 |
| 4 | C1-C2-C3-C4 -97°; C4-C5-N6-C7 0°; C5-N6-C8-C9 46°; C10-C11-O12-H31 -180°; C16-C17-S18-C19 71° | 0.50 |
| 5 | C1-C2-C3-C4 92°; C4-C5-N6-C7 64°; C5-N6-C8-C9 47°; C10-C11-O12-H31 180°; C16-C17-S18-C19 97° | 1.08 |

CCc1cc(N(N)[Si](C)(C)C)c(C)o1

| conformer | shape | ΔE (kcal/mol) |
| --- | --- | --- |
| 1 | C1-C2-C3-C4 2°; C4-C5-N6-N7 -57°; C5-N6-N7-H21 47°; C5-N6-Si8-C9 -87° | 0.00 |
| 2 | C1-C2-C3-C4 114°; C4-C5-N6-N7 57°; C5-N6-N7-H21 69°; C5-N6-Si8-C9 -154° | 0.06 |
| 3 | C1-C2-C3-C4 117°; C4-C5-N6-N7 -57°; C5-N6-N7-H21 48°; C5-N6-Si8-C9 152° | 0.09 |

CCc1cc(N)c2nnn(C(=O)Nc3ccccc3)c2c1C

| conformer | shape | ΔE (kcal/mol) |
| --- | --- | --- |
| 1 | C1-C2-C3-C4 -90°; C4-C5-N6-H29 -163°; N9-N10-C11-O12 -160°; N10-C11-N13-C14 -176°; C11-N13-C14-C15 168° | 0.00 |
| 2 | C1-C2-C3-C4 -105°; C4-C5-N6-H29 -29°; N9-N10-C11-O12 159°; N10-C11-N13-C14 175°; C11-N13-C14-C15 10° | 0.04 |
| 3 | C1-C2-C3-C4 105°; C4-C5-N6-H29 28°; N9-N10-C11-O12 -157°; N10-C11-N13-C14 -175°; C11-N13-C14-C15 177° | 0.09 |
| 4 | C1-C2-C3-C4 -10°; C4-C5-N6-H29 -164°; N9-N10-C11-O12 160°; N10-C11-N13-C14 175°; C11-N13-C14-C15 11° | 1.11 |
| 5 | C1-C2-C3-C4 86°; C4-C5-N6-H29 163°; N9-N10-C11-O12 -55°; N10-C11-N13-C14 170°; C11-N13-C14-C15 -171° | 6.30 |

CCc1cc(N)oc1S(N)(=O)=O

| conformer | shape | ΔE (kcal/mol) |
| --- | --- | --- |
| 1 | C1-C2-C3-C4 91°; C4-C5-N6-H19 -151°; O7-C8-S9-N10 67°; C8-S9-N10-H21 60° | 0.00 |
| 2 | C1-C2-C3-C4 95°; C4-C5-N6-H19 152°; O7-C8-S9-N10 -67°; C8-S9-N10-H21 70° | 0.15 |
| 3 | C1-C2-C3-C4 92°; C4-C5-N6-H19 155°; O7-C8-S9-N10 -63°; C8-S9-N10-H21 -100° | 0.57 |
| 4 | C1-C2-C3-C4 89°; C4-C5-N6-H19 26°; O7-C8-S9-N10 67°; C8-S9-N10-H21 101° | 0.61 |
| 5 | C1-C2-C3-C4 -90°; C4-C5-N6-H19 157°; O7-C8-S9-N10 64°; C8-S9-N10-H21 -130° | 0.80 |

CCc1cc(/N=C\O[C@@](C)(Br)c2nnno2)cc2ncccc12

| conformer | shape | ΔE (kcal/mol) |
| --- | --- | --- |
| 1 | C1-C2-C3-C4 101°; C4-C5-N6-C7 69°; N6-C7-O8-C9 -167°; C7-O8-C9-C10 -174°; O8-C9-C12-N13 -9° | 0.00 |
| 2 | C1-C2-C3-C4 100°; C4-C5-N6-C7 122°; N6-C7-O8-C9 -175°; C7-O8-C9-C10 -175°; O8-C9-C12-N13 -10° | 0.13 |
| 3 | C1-C2-C3-C4 99°; C4-C5-N6-C7 101°; N6-C7-O8-C9 -175°; C7-O8-C9-C10 -175°; O8-C9-C12-N13 -8° | 0.25 |
| 4 | C1-C2-C3-C4 100°; C4-C5-N6-C7 54°; N6-C7-O8-C9 162°; C7-O8-C9-C10 -60°; O8-C9-C12-N13 139° | 0.50 |
| 5 | C1-C2-C3-C4 1°; C4-C5-N6-C7 126°; N6-C7-O8-C9 -165°; C7-O8-C9-C10 -172°; O8-C9-C12-N13 134° | 0.92 |